**Bond dissociation enthalpies, computed (isolated molecules, 298.15 K, some bonds left out, machine-learned potential, ±2 kJ/mol)**

CC(CCC=O)N(C)C

| bond | radicals formed | bond dissociation enthalpy (kJ/mol) |
| --- | --- | --- |
| C-H | [CH2]C(CCC=O)N(C)C + [H] | 426.7 |
| C-H | CC([CH]CC=O)N(C)C + [H] | 414.8 |
| C-H | C[C](CCC=O)N(C)C + [H] | 387.8 |
| C-H | [CH2]N(C)C(C)CCC=O + [H] | 380.8 |
| C-H | CC(C[CH]C=O)N(C)C + [H] | 380.0 |
| C-H | CC(CC[C]=O)N(C)C + [H] | 373.6 |
| C-C | [CH2]CC(C)N(C)C + [CH]=O | 354.2 |
| C-C | [CH2]C(C)N(C)C + [CH2]C=O | 349.9 |
| C-C | [CH3] + CN(C)[CH]CCC=O | 341.9 |
| C-C | C[CH]N(C)C + [CH2]CC=O | 339.9 |
| C-N | C[CH]CCC=O + C[N]C | 326.9 |

CCC1CCN(F)CC1

| bond | radicals formed | bond dissociation enthalpy (kJ/mol) |
| --- | --- | --- |
| C-H | [CH2]CC1CCN(F)CC1 + [H] | 424.8 |
| C-H | CCC1[CH]CN(F)CC1 + [H] | 420.1 |
| C-H | C[CH]C1CCN(F)CC1 + [H] | 413.6 |
| C-H | CC[C]1CCN(F)CC1 + [H] | 409.0 |
| C-H | CCC1C[CH]N(F)CC1 + [H] | 402.2 |
| C-C | [CH3] + [CH2]C1CCN(F)CC1 | 374.6 |
| C-C | [CH2]C + FN1CC[CH]CC1 | 369.1 |
| F-N | CCC1CC[N]CC1 + [F] | 303.5 |